# Bonds broken and formed (calculated, gas phase, 298.15 K, bond dissociation enthalpies in kJ/mol, ±2 kJ/mol)

CCCC(C)N[N+](=O)[O-] + hydrogen, [H][H] → O=[NH+][O-] + CCCC(C)N: ΔH -64 kJ/mol
  broken: N-N in CCCC(C)N[N+](=O)[O-] 217, H-H in hydrogen, [H][H] 435
  formed: N-H in O=[NH+][O-] 294, N-H in CCCC(C)N 422

CCCC(C)P(=O)(OC)OC + chlorine, ClCl → COP(=O)(OC)C(C)CC(C)Cl + hydrogen chloride, Cl: ΔH -137 kJ/mol
  broken: C-H in CCCC(C)P(=O)(OC)OC 412, Cl-Cl in chlorine, ClCl 242
  formed: C-Cl in COP(=O)(OC)C(C)CC(C)Cl 360, H-Cl in hydrogen chloride, Cl 431